Vibrations of CN(C/C=N/OB(O)O)[C@H](N)c1nnno1, C5H11BN6O4 (calculated, isolated molecules, harmonic):

Vibrational wavenumbers, cm⁻¹: 19, 26, 45, 63, 93, 101, 111, 155, 204, 215, 251, 263, 286, 301, 313, 335, 359, 407, 440, 482, 495, 545, 574, 595, 640, 650, 682, 684, 728, 788, 816, 875, 903, 931, 965, 982, 1021, 1027, 1039, 1053, 1062, 1072, 1130, 1134, 1168, 1180, 1211, 1251, 1304, 1334, 1372, 1394, 1401, 1426, 1434, 1443, 1462, 1492, 1495, 1502, 1519, 1581, 1668, 1697, 2976, 3011, 3082, 3094, 3102, 3137, 3142, 3520, 3610, 3810, 3894
Zero-point energy: 536 kJ/mol
Entropy at 298.15 K (vibrations below 60 cm^-1 counted as 60): 537.1 J/(mol K)
Rotational constants (GHz): 0.893, 0.256, 0.225